Electron affinities of radicals (calculated, isolated molecules, 298.15 K, ±2 kJ/mol)

{"radical": "O=C[CH]CCCC[N+](=O)[O-]", "anion": "O=C[CH-]CCCC[N+](=O)[O-]", "electron_affinity_kj_per_mol": 226.8}
{"radical": "[NH]CCCc1cccc(N)c1", "anion": "[NH-]CCCc1cccc(N)c1", "electron_affinity_kj_per_mol": 94.0}
{"radical": "[NH]c1cccc(CCCN)c1", "anion": "[NH-]c1cccc(CCCN)c1", "electron_affinity_kj_per_mol": 162.9}
{"radical": "[CH2]C(=O)Oc1ccnc(N(C)C)c1", "anion": "[CH2-]C(=O)Oc1ccnc(N(C)C)c1", "electron_affinity_kj_per_mol": 229.5}
{"radical": "Cc1ccc(C=CC([O])P(C)C)cc1", "anion": "Cc1ccc(C=CC([O-])P(C)C)cc1", "electron_affinity_kj_per_mol": 217.8}